## Conformers of CC(C)(C)[C@@H]1[C@@H]2CN[C@H](C(=O)Oc3ccccc3[N+](=O)[O-])C[C@H]21, computed (isolated molecules, atoms numbered as in the SMILES, hydrogens last, machine-learned potential, ±0.1 kcal/mol)

conformer: shape, energy above the lowest (kcal/mol)
1: C1-C2-C5-C6 152°; N8-C9-C10-O11 10°; C9-C10-O12-C13 179°; C10-O12-C13-C14 123°; C17-C18-N19-O20 148°, 0.00
2: C1-C2-C5-C6 -89°; N8-C9-C10-O11 13°; C9-C10-O12-C13 179°; C10-O12-C13-C14 91°; C17-C18-N19-O20 -149°, 0.54
3: C1-C2-C5-C6 -86°; N8-C9-C10-O11 -141°; C9-C10-O12-C13 172°; C10-O12-C13-C14 122°; C17-C18-N19-O20 150°, 0.55
4: C1-C2-C5-C6 -88°; N8-C9-C10-O11 125°; C9-C10-O12-C13 172°; C10-O12-C13-C14 57°; C17-C18-N19-O20 -36°, 1.20
5: C1-C2-C5-C6 152°; N8-C9-C10-O11 144°; C9-C10-O12-C13 173°; C10-O12-C13-C14 92°; C17-C18-N19-O20 -148°, 1.23